Distorted molecules, calculated positions (Å) and forces (kcal/mol/Å, ±0.2). Atoms in the order of the SMILES, hydrogens last

C/N=C(/Cc1ccc(C#N)cc1)C(=O)OC:

Energy above the relaxed shape: 48.8 kcal/mol

| atom | x (Å) | y (Å) | z (Å) | Fx (kcal/mol/Å) | Fy (kcal/mol/Å) | Fz (kcal/mol/Å) |
| --- | --- | --- | --- | --- | --- | --- |
| C1 | -0.370 | -3.482 | -1.280 | -27.5 | -74.3 | -15.3 |
| N2 | 0.569 | -2.505 | -1.483 | 57.3 | 144.7 | 105.8 |
| C3 | 0.754 | -1.601 | -0.412 | -3.6 | -77.1 | -96.2 |
| C4 | 1.803 | -0.531 | -0.516 | 10.8 | -4.8 | -58.1 |
| C5 | 1.196 | 0.846 | -0.388 | -17.7 | -25.5 | -42.4 |
| C6 | 1.164 | 1.474 | 0.813 | 18.6 | 60.2 | 56.2 |
| C7 | 0.626 | 2.816 | 0.895 | -6.1 | -59.2 | -17.5 |
| C8 | -0.048 | 3.329 | -0.243 | -8.5 | 63.5 | 82.6 |
| C9 | -0.718 | 4.656 | -0.058 | 51.0 | -99.9 | -20.5 |
| N10 | -1.284 | 5.634 | -0.002 | -35.6 | 66.0 | 7.4 |
| C11 | -0.160 | 2.640 | -1.393 | 5.9 | -34.8 | -76.9 |
| C12 | 0.497 | 1.392 | -1.484 | -4.3 | -4.4 | -37.4 |
| C13 | 0.027 | -1.639 | 0.919 | -56.1 | 10.1 | -132.5 |
| O14 | 0.590 | -1.662 | 1.922 | 40.2 | -5.7 | 104.6 |
| O15 | -1.305 | -1.514 | 0.674 | 6.1 | -12.8 | 65.7 |
| C16 | -2.078 | -1.518 | 2.017 | 25.0 | 109.6 | -97.5 |
| H17 | -1.268 | -3.248 | -1.894 | 10.6 | -11.5 | 9.2 |
| H18 | 0.135 | -4.417 | -1.639 | -20.4 | 11.3 | -5.3 |
| H19 | -0.639 | -3.754 | -0.265 | -7.8 | 11.1 | 7.9 |
| H20 | 2.517 | -0.633 | 0.274 | 12.7 | -7.6 | 10.8 |
| H21 | 2.341 | -0.675 | -1.550 | -23.1 | 7.5 | 45.9 |
| H22 | 1.717 | 1.053 | 1.725 | -23.9 | 12.9 | -33.9 |
| H23 | 0.574 | 3.253 | 1.875 | 1.8 | 13.2 | -2.0 |
| H24 | -0.657 | 3.059 | -2.326 | 13.4 | -12.3 | 36.3 |
| H25 | 0.481 | 0.840 | -2.502 | 1.1 | 20.5 | 45.9 |
| H26 | -1.923 | -2.356 | 2.510 | 15.6 | -88.7 | 50.4 |
| H27 | -3.025 | -1.356 | 1.602 | -36.8 | -4.3 | 1.6 |
| H28 | -1.766 | -0.612 | 2.533 | 1.4 | -7.8 | 5.3 |

C=C/C=C(/N)C(=O)C(C)=O:

Energy above the relaxed shape: 11.3 kcal/mol

| atom | x (Å) | y (Å) | z (Å) | Fx (kcal/mol/Å) | Fy (kcal/mol/Å) | Fz (kcal/mol/Å) |
| --- | --- | --- | --- | --- | --- | --- |
| C1 | 1.917 | 1.431 | 2.871 | -0.2 | -0.6 | -0.7 |
| C2 | 1.351 | 1.080 | 1.705 | -0.2 | -0.3 | 0.6 |
| C3 | 0.528 | -0.103 | 1.596 | 0.0 | -0.5 | 1.1 |
| C4 | -0.102 | -0.606 | 0.504 | 0.5 | 4.3 | 2.8 |
| N5 | -0.993 | -1.683 | 0.601 | 0.1 | -0.1 | -2.0 |
| C6 | -0.017 | 0.015 | -0.840 | 3.3 | -13.7 | -2.7 |
| O7 | 0.630 | 1.009 | -1.110 | -6.3 | -3.5 | -2.3 |
| C8 | -0.722 | -0.758 | -2.033 | -20.7 | 254.0 | 26.4 |
| C9 | -1.438 | 0.246 | -2.975 | 5.4 | -19.5 | 3.7 |
| O10 | -0.623 | -1.860 | -2.177 | 17.4 | -215.9 | -30.2 |
| H11 | 1.777 | 0.837 | 3.764 | -0.2 | -0.1 | 0.4 |
| H12 | 2.533 | 2.313 | 2.950 | 0.3 | 0.5 | 0.0 |
| H13 | 1.507 | 1.681 | 0.824 | 0.0 | 0.2 | -0.5 |
| H14 | 0.386 | -0.652 | 2.523 | 0.1 | -0.3 | 0.4 |
| H15 | -0.906 | -2.352 | -0.150 | -0.2 | -0.4 | 2.3 |
| H16 | -0.975 | -2.128 | 1.504 | 0.0 | -0.6 | 0.1 |
| H17 | -1.758 | -0.315 | -3.846 | -2.5 | 2.7 | -3.4 |
| H18 | -0.782 | 1.069 | -3.253 | 1.9 | -3.6 | 1.9 |
| H19 | -2.305 | 0.678 | -2.471 | 1.3 | -2.7 | 2.0 |

CSC(=N)Cc1ccc(F)cc1:

Energy above the relaxed shape: 100.6 kcal/mol

| atom | x (Å) | y (Å) | z (Å) | Fx (kcal/mol/Å) | Fy (kcal/mol/Å) | Fz (kcal/mol/Å) |
| --- | --- | --- | --- | --- | --- | --- |
| C1 | 0.142 | 2.402 | 3.484 | -23.6 | 175.0 | -28.2 |
| S2 | 1.088 | 1.212 | 2.883 | 87.5 | -60.6 | 18.2 |
| C3 | 0.340 | 0.749 | 1.501 | -100.1 | 6.1 | -126.4 |
| N4 | -0.771 | 1.441 | 0.968 | 82.0 | -74.3 | 35.5 |
| C5 | 1.031 | -0.555 | 0.689 | -48.8 | 36.2 | 57.5 |
| C6 | 0.260 | -0.780 | -0.614 | 125.5 | 58.7 | 27.5 |
| C7 | 0.908 | -0.267 | -1.772 | -39.5 | -42.1 | -17.8 |
| C8 | 0.357 | -0.746 | -3.042 | 129.5 | 122.8 | 36.7 |
| C9 | -0.740 | -1.385 | -2.962 | -97.6 | -72.3 | -121.3 |
| F10 | -1.429 | -1.736 | -4.266 | 36.4 | 15.9 | 77.1 |
| C11 | -1.190 | -1.913 | -1.835 | -203.3 | -117.1 | -51.1 |
| C12 | -0.805 | -1.591 | -0.636 | 2.1 | -30.5 | 106.7 |
| H13 | 0.549 | 2.976 | 4.339 | -2.2 | -25.4 | -3.2 |
| H14 | 0.093 | 3.405 | 2.658 | 2.9 | -64.8 | 43.8 |
| H15 | -0.872 | 2.181 | 3.564 | -37.0 | -13.7 | 11.2 |
| H16 | -1.077 | 0.869 | 0.139 | 10.9 | 18.5 | 18.7 |
| H17 | 2.068 | -0.266 | 0.552 | 1.9 | -4.8 | -4.2 |
| H18 | 0.965 | -1.402 | 1.462 | 2.7 | 22.0 | -32.9 |
| H19 | 1.785 | 0.391 | -1.730 | -11.7 | -12.0 | 0.4 |
| H20 | 0.802 | -0.333 | -3.918 | -0.3 | -4.0 | -15.9 |
| H21 | -2.275 | -2.637 | -2.008 | 80.1 | 48.3 | 13.4 |
| H22 | -1.126 | -2.067 | 0.362 | 2.6 | 18.1 | -45.7 |